Isomers (calculated, gas phase, 298.15 K)

**C16H24N2O5S (±1 kcal/mol)**

isomer	ΔH relative to the lowest isomer listed (kcal/mol)
CS[C@H]1OC[C@H](C)C[C@@]1(C(N)=O)[C@H](COc1cocc1N)C(C)=O	32.3
C[C@H]([C@H]1COCC[C@@]2(C)O[C@@H](C(=O)O)C[C@@H]12)[C@@H](C#N)SCC(N)=O	0.0

**C10H19N5O2S (±0.3 kcal/mol)**

isomer	ΔH relative to the lowest isomer listed (kcal/mol)
N[C@H](OCCCc1nncs1)[C@]1(O)CCNCN1	0.1
N[C@H](OCCCc1nncs1)[C@@]1(O)CCNCN1	0.0

**C12H16FNO (±0.7 kcal/mol)**

isomer	ΔH relative to the lowest isomer listed (kcal/mol)
N[C@](O)(Cc1ccc(F)cc1)C1CCC1	17.4
Cc1ccc(CC(=O)N(C)CCF)cc1	0.0

**C14H17N (±0.2 kcal/mol)**

isomer	ΔH relative to the lowest isomer listed (kcal/mol)
Cc1ccc(/C=C/C=C\C=C/CN)cc1	3.1
Cc1ccc(/C=C/C=C/C=C\CN)cc1	1.5
Cc1ccc(/C=C/C=C\C=C\CN)cc1	1.4
Cc1ccc(/C=C/C=C/C=C/CN)cc1	0.0